Electron affinities of radicals (calculated, isolated molecules, 298.15 K, ±0.5 kcal/mol):

{"radical": "C=CC1CCN(C[O])CC1", "anion": "C=CC1CCN(C[O-])CC1", "electron_affinity_kcal_per_mol": 49.4}